**Binding of pairs of molecules (calculated, gas phase, best geometry found, against the relaxed molecules far apart, machine-learned potential, ±0.4 kJ/mol)**

pair	binding energy (kJ/mol)	closest contact
hydrogen cyanide (C#N) with 2-pyridone (O=c1cccc[nH]1)	32	N···H 2.31 Å